**Computed conformers (isolated molecules, atoms numbered as in the SMILES, hydrogens last, machine-learned potential, ±0.004 eV)**

CN(C)CNc1nnc(/C=N/OC(F)(F)F)s1

conformer  shape                                                                                            ΔE (eV)
1          C1-N2-C4-N5 -69°; N2-C4-N5-C6 -66°; C4-N5-C6-N7 -154°; N8-C9-C10-N11 179°; C10-N11-O12-C13 179°  0.000
2          C1-N2-C4-N5 63°; N2-C4-N5-C6 98°; C4-N5-C6-N7 1°; N8-C9-C10-N11 180°; C10-N11-O12-C13 180°       0.040
3          C1-N2-C4-N5 63°; N2-C4-N5-C6 92°; C4-N5-C6-N7 10°; N8-C9-C10-N11 -179°; C10-N11-O12-C13 -179°    0.041
4          C1-N2-C4-N5 63°; N2-C4-N5-C6 86°; C4-N5-C6-N7 -155°; N8-C9-C10-N11 -180°; C10-N11-O12-C13 -179°  0.051

CN(C)COC(=O)[C@@H]1C(Cl)(Cl)CC[C@@]1(N)S(=O)(=O)c1cnccn1

conformer  shape                                                                                                                           ΔE (eV)
1          C1-N2-C4-O5 -62°; N2-C4-O5-C6 -100°; C4-O5-C6-O7 -4°; O5-C6-C8-C9 -33°; C13-C14-N15-H38 -176°; hydrogen bond N15-H···O7 2.06 Å  0.000
2          C1-N2-C4-O5 62°; N2-C4-O5-C6 99°; C4-O5-C6-O7 0°; O5-C6-C8-C9 -84°; C13-C14-N15-H38 70°; hydrogen bond N15-H···O7 2.06 Å        0.144
3          C1-N2-C4-O5 -63°; N2-C4-O5-C6 -102°; C4-O5-C6-O7 -7°; O5-C6-C8-C9 162°; C13-C14-N15-H38 179°                                    0.185
4          C1-N2-C4-O5 -65°; N2-C4-O5-C6 157°; C4-O5-C6-O7 8°; O5-C6-C8-C9 97°; C13-C14-N15-H38 70°                                        0.195
5          C1-N2-C4-O5 169°; N2-C4-O5-C6 -177°; C4-O5-C6-O7 0°; O5-C6-C8-C9 -30°; C13-C14-N15-H38 -176°; hydrogen bond N15-H···O7 2.08 Å   0.199

CN(C)COC(=O)[C@@H]1C(Cl)(Cl)CC[C@]1(N)S(=O)(=O)c1cnccn1

conformer  shape                                                                                        ΔE (eV)
1          C1-N2-C4-O5 71°; N2-C4-O5-C6 80°; C4-O5-C6-O7 4°; O5-C6-C8-C9 -105°; C13-C14-N15-H38 -70°    0.000
2          C1-N2-C4-O5 -66°; N2-C4-O5-C6 -178°; C4-O5-C6-O7 -8°; O5-C6-C8-C9 49°; C13-C14-N15-H38 169°  0.014
3          C1-N2-C4-O5 -64°; N2-C4-O5-C6 152°; C4-O5-C6-O7 6°; O5-C6-C8-C9 -113°; C13-C14-N15-H38 -69°  0.026
4          C1-N2-C4-O5 -66°; N2-C4-O5-C6 178°; C4-O5-C6-O7 -5°; O5-C6-C8-C9 53°; C13-C14-N15-H38 -179°  0.094
5          C1-N2-C4-O5 68°; N2-C4-O5-C6 -110°; C4-O5-C6-O7 16°; O5-C6-C8-C9 88°; C13-C14-N15-H38 174°   0.107

CN(C)COC(=O)[C@@H]1CCCNC1

conformer  shape                                                                                        ΔE (eV)
1          C1-N2-C4-O5 65°; N2-C4-O5-C6 -176°; C4-O5-C6-O7 -1°; O5-C6-C8-C9 -60°; C6 on C8 axial        0.000
2          C1-N2-C4-O5 65°; N2-C4-O5-C6 174°; C4-O5-C6-O7 0°; O5-C6-C8-C9 150°; C6 on C8 axial          0.033
3          C1-N2-C4-O5 64°; N2-C4-O5-C6 -179°; C4-O5-C6-O7 -2°; O5-C6-C8-C9 -101°; C6 on C8 equatorial  0.042
4          C1-N2-C4-O5 -69°; N2-C4-O5-C6 180°; C4-O5-C6-O7 2°; O5-C6-C8-C9 -167°; C6 on C8 equatorial   0.157
5          C1-N2-C4-O5 -68°; N2-C4-O5-C6 -169°; C4-O5-C6-O7 -1°; O5-C6-C8-C9 -70°; C6 on C8 equatorial  0.173

CN(C)COC(=O)c1ccc(C#N)nc1

conformer  shape                                                                  ΔE (eV)
1          C1-N2-C4-O5 -65°; N2-C4-O5-C6 180°; C4-O5-C6-O7 0°; O5-C6-C8-C9 -180°  0.000
2          C1-N2-C4-O5 -65°; N2-C4-O5-C6 180°; C4-O5-C6-O7 0°; O5-C6-C8-C9 0°     0.019
3          C1-N2-C4-O5 166°; N2-C4-O5-C6 -179°; C4-O5-C6-O7 1°; O5-C6-C8-C9 177°  0.143
4          C1-N2-C4-O5 -71°; N2-C4-O5-C6 -180°; C4-O5-C6-O7 1°; O5-C6-C8-C9 -4°   0.154

CN(C)COC(=O)c1ccc(F)c2ccc(/C=N\O)cc12

conformer  shape                                                                                        ΔE (eV)
1          C1-N2-C4-O5 -65°; N2-C4-O5-C6 180°; C4-O5-C6-O7 -1°; O5-C6-C8-C9 -16°; C15-C16-C17-N18 5°    0.000
2          C1-N2-C4-O5 -69°; N2-C4-O5-C6 98°; C4-O5-C6-O7 6°; O5-C6-C8-C9 23°; C15-C16-C17-N18 -179°    0.019
3          C1-N2-C4-O5 66°; N2-C4-O5-C6 -180°; C4-O5-C6-O7 0°; O5-C6-C8-C9 -173°; C15-C16-C17-N18 162°  0.046